# Proton affinities, computed (gas phase, 298.15 K, ±2 kJ/mol)

## CC(=O)CC1CCC1=O

ion formed	atom	proton affinity (kJ/mol)
CC(=[OH+])CC1CCC1=O	O	886.0

## C#Cc1cncc(O)c1

ion formed	atom	proton affinity (kJ/mol)
C#Cc1c[nH+]cc(O)c1	N	923.4
C#Cc1cncc([OH2+])c1	O	708.6

## O=C1C(S)CCC1Cl

ion formed	atom	proton affinity (kJ/mol)
[OH+]=C1C(S)CCC1Cl	O	804.6
O=C1C([SH2+])CCC1Cl	S	783.4

## CC(C)c1nc(F)cs1

ion formed	atom	proton affinity (kJ/mol)
CC(C)c1[nH+]c(F)cs1	N	892.2